Calculated electron affinities of radicals (gas phase, 298.15 K, ±2 kJ/mol)

radical: anion, electron affinity (kJ/mol)
- [CH2]C(=O)C(N)C(=O)NCCO: [CH2-]C(=O)C(N)C(=O)NCCO, 230.2
- CC(=O)[C](N)C(=O)NCCO: CC(=O)[C-](N)C(=O)NCCO, 221.9
- CC(=O)C(N)C(=O)[N]CCO: CC(=O)C(N)C(=O)[N-]CCO, 344.9
- CC(=O)C(N)C(=O)NCC[O]: CC(=O)C(N)C(=O)NCC[O-], 249.5
- [CH2]C(=O)C(N)C(=O)NCCc1ccccc1: [CH2-]C(=O)C(N)C(=O)NCCc1ccccc1, 232.9
- CC(=O)[C](N)C(=O)NCCc1ccccc1: CC(=O)[C-](N)C(=O)NCCc1ccccc1, 191.4
- CC(=O)C([NH])C(=O)NCCc1ccccc1: CC(=O)C([NH-])C(=O)NCCc1ccccc1, 194.3
- CC(=O)C(N)C(=O)[N]CCc1ccccc1: CC(=O)C(N)C(=O)[N-]CCc1ccccc1, 323.8
- [CH2]C(=O)C(N)C(=O)NCS: [CH2-]C(=O)C(N)C(=O)NCS, 247.6
- CC(=O)[C](N)C(=O)NCS: CC(=O)[C-](N)C(=O)NCS, 200.1
- CC(=O)C(N)C(=O)[N]CS: CC(=O)C(N)C(=O)[N-]CS, 347.1
- CC(=O)C(N)C(=O)NC[S]: CC(=O)C(N)C(=O)NC[S-], 244.6